Reaction thermochemistry (calculated, gas phase, 298.15 K, ±0.8 kcal/mol)

reaction: type, heat of reaction (kcal/mol)
CCc1ccc(C(=O)OC)nc1 + ClCl (chlorine) ⇌ COC(=O)c1ccc(CCCl)cn1 + Cl (hydrogen chloride): chlorination of a saturated carbon, -28.1
CCc1ccc(C(=O)OC)nc1 + O (water) ⇌ CCc1ccc(C(=O)O)nc1 + CO (methanol): hydrolysis of the C(=O)-O bond, 1.3
CCc1ccc(C(=O)OC)nc1 + ClCl (chlorine) ⇌ CCc1cnc(C(=O)OC)cc1Cl + Cl (hydrogen chloride): chlorination of the aromatic ring, -29.6
CCc1ccc(C(C)(C)C)nc1 + ClCl (chlorine) ⇌ CCc1ccc(C(C)(C)C)nc1Cl + Cl (hydrogen chloride): chlorination of the aromatic ring, -32.1
CCc1ccc(C(C)(C)C)nc1 + ClCl (chlorine) ⇌ CCc1ccc(C(C)(C)CCl)nc1 + Cl (hydrogen chloride): chlorination of a saturated carbon, -29.5
CCc1ccc(C(C)(C)C)nc1 + ClCl (chlorine) ⇌ CCc1cnc(C(C)(C)C)c(Cl)c1 + Cl (hydrogen chloride): chlorination of the aromatic ring, -25.3